# Conformers (calculated, isolated molecules, atoms numbered as in the SMILES, hydrogens last, ±0.4 kJ/mol)

## CC#CC/N=C/c1ccc(C#N)cc1

conformer  shape                                energy above the lowest (kJ/mol)
1          C3-C4-N5-C6 116°; N5-C6-C7-C8 -1°    0.00
2          C3-C4-N5-C6 -118°; N5-C6-C7-C8 179°  0.00
3          C3-C4-N5-C6 -178°; N5-C6-C7-C8 -1°   8.35

## CC#CC/N=C/c1ccc([N+](=O)[O-])cc1

conformer  shape                                                     energy above the lowest (kJ/mol)
1          C3-C4-N5-C6 -117°; N5-C6-C7-C8 -1°; C9-C10-N11-O12 -179°  0.00
2          C3-C4-N5-C6 -117°; N5-C6-C7-C8 179°; C9-C10-N11-O12 179°  0.02
3          C3-C4-N5-C6 117°; N5-C6-C7-C8 0°; C9-C10-N11-O12 1°       0.03
4          C3-C4-N5-C6 117°; N5-C6-C7-C8 2°; C9-C10-N11-O12 -178°    0.05

## CC#CC/N=C\c1ccc([N+](=O)[O-])cc1

conformer  shape                                                     energy above the lowest (kJ/mol)
1          C3-C4-N5-C6 99°; N5-C6-C7-C8 -43°; C9-C10-N11-O12 -1°     0.00
2          C3-C4-N5-C6 44°; N5-C6-C7-C8 -131°; C9-C10-N11-O12 -179°  7.14
3          C3-C4-N5-C6 -143°; N5-C6-C7-C8 139°; C9-C10-N11-O12 1°    7.54

## CC(=O)/C=N/CC#N

conformer  shape                              energy above the lowest (kJ/mol)
1          C1-C2-C4-N5 3°; C4-N5-C6-C7 126°   0.00
2          C1-C2-C4-N5 0°; C4-N5-C6-C7 -180°  5.67

## CC(=O)/C=N/CCC#N

conformer  shape                                                energy above the lowest (kJ/mol)
1          C1-C2-C4-N5 -6°; C4-N5-C6-C7 -119°; N5-C6-C7-C8 64°  0.00
2          C1-C2-C4-N5 1°; C4-N5-C6-C7 128°; N5-C6-C7-C8 177°   1.77

## CC(=O)/C=N\CCC#N

conformer  shape                                                   energy above the lowest (kJ/mol)
1          C1-C2-C4-N5 135°; C4-N5-C6-C7 -107°; N5-C6-C7-C8 66°    0.00
2          C1-C2-C4-N5 149°; C4-N5-C6-C7 -141°; N5-C6-C7-C8 66°    3.44
3          C1-C2-C4-N5 166°; C4-N5-C6-C7 -167°; N5-C6-C7-C8 -180°  4.49
4          C1-C2-C4-N5 151°; C4-N5-C6-C7 95°; N5-C6-C7-C8 172°     5.24
5          C1-C2-C4-N5 153°; C4-N5-C6-C7 92°; N5-C6-C7-C8 59°      7.89